## Computed conformers of CS(=O)(=O)C/N=C/c1ccc([N+](=O)[O-])cc1 (isolated molecules, atoms numbered as in the SMILES, hydrogens last, machine-learned potential, ±0.4 kJ/mol)

conformer  shape                                                                         relative energy (kJ/mol)
1          C1-S2-C5-N6 -58°; S2-C5-N6-C7 -94°; N6-C7-C8-C9 -177°; C10-C11-N12-O13 -179°  0.00
2          C1-S2-C5-N6 58°; S2-C5-N6-C7 90°; N6-C7-C8-C9 -6°; C10-C11-N12-O13 -2°        0.12
3          C1-S2-C5-N6 -179°; S2-C5-N6-C7 93°; N6-C7-C8-C9 5°; C10-C11-N12-O13 -180°     13.37